Conformers (computed, gas phase, atoms numbered as in the SMILES, hydrogens last, machine-learned potential, ±0.004 eV):

C[C@@](CN[C@H]1CC[C@H](O)C1)(OC(F)(F)F)n1nnnc1Br

conformer: shape | energy above the lowest (eV)
1: C1-C2-C3-N4 -65°; C2-C3-N4-C5 -151°; C3-N4-C5-C6 178°; C7-C8-O9-H34 62°; C1-C2-O11-C12 44° | 0.000
2: C1-C2-C3-N4 -87°; C2-C3-N4-C5 64°; C3-N4-C5-C6 65°; C7-C8-O9-H34 -173°; C1-C2-O11-C12 45° | 0.056
3: C1-C2-C3-N4 59°; C2-C3-N4-C5 132°; C3-N4-C5-C6 176°; C7-C8-O9-H34 -61°; C1-C2-O11-C12 43° | 0.063
4: C1-C2-C3-N4 -62°; C2-C3-N4-C5 -107°; C3-N4-C5-C6 169°; C7-C8-O9-H34 57°; C1-C2-O11-C12 -87° | 0.075
5: C1-C2-C3-N4 53°; C2-C3-N4-C5 91°; C3-N4-C5-C6 -101°; C7-C8-O9-H34 61°; C1-C2-O11-C12 46° | 0.121

OB(O)[C@@H]1CN[C@@H]2O[C@@H]21

1: H10-O1-B2-O3 -179°; O1-B2-O3-H11 0°; O1-B2-C4-C5 72°; hydrogen bond O1-H···O8 2.05 Å | 0.000
2: H10-O1-B2-O3 180°; O1-B2-O3-H11 -179°; O1-B2-C4-C5 -106°; hydrogen bond O3-H···O8 2.06 Å | 0.117
3: H10-O1-B2-O3 -1°; O1-B2-O3-H11 1°; O1-B2-C4-C5 -6° | 0.251
4: H10-O1-B2-O3 1°; O1-B2-O3-H11 -1°; O1-B2-C4-C5 170° | 0.378

CC(=O)CC/C(=N/O)c1ccc([N+](=O)[O-])cc1

1: C1-C2-C4-C5 -165°; C2-C4-C5-C6 65°; C4-C5-C6-N7 31°; C6-N7-O8-H25 177°; C5-C6-C9-C10 56° | 0.000
2: C1-C2-C4-C5 -156°; C2-C4-C5-C6 68°; C4-C5-C6-N7 5°; C6-N7-O8-H25 -179°; C5-C6-C9-C10 124° | 0.032
3: C1-C2-C4-C5 170°; C2-C4-C5-C6 174°; C4-C5-C6-N7 115°; C6-N7-O8-H25 -177°; C5-C6-C9-C10 128° | 0.056
4: C1-C2-C4-C5 -64°; C2-C4-C5-C6 -56°; C4-C5-C6-N7 112°; C6-N7-O8-H25 -178°; C5-C6-C9-C10 -59° | 0.074
5: C1-C2-C4-C5 64°; C2-C4-C5-C6 58°; C4-C5-C6-N7 -110°; C6-N7-O8-H25 180°; C5-C6-C9-C10 78° | 0.077

CC(=O)N[C@@H](CCc1cccnc1)c1cc2ccccc2cn1

1: C1-C2-N4-C5 -177°; C2-N4-C5-C6 76°; N4-C5-C6-C7 -173°; C5-C6-C7-C8 56°; C6-C7-C8-C9 33° | 0.000
2: C1-C2-N4-C5 174°; C2-N4-C5-C6 107°; N4-C5-C6-C7 -72°; C5-C6-C7-C8 -75°; C6-C7-C8-C9 100° | 0.015
3: C1-C2-N4-C5 177°; C2-N4-C5-C6 77°; N4-C5-C6-C7 66°; C5-C6-C7-C8 80°; C6-C7-C8-C9 59° | 0.029
4: C1-C2-N4-C5 169°; C2-N4-C5-C6 150°; N4-C5-C6-C7 178°; C5-C6-C7-C8 57°; C6-C7-C8-C9 60° | 0.078
5: C1-C2-N4-C5 177°; C2-N4-C5-C6 77°; N4-C5-C6-C7 61°; C5-C6-C7-C8 -180°; C6-C7-C8-C9 72° | 0.086

CCCC(=N)OCc1ccc(F)cc1

1: C1-C2-C3-C4 -56°; C2-C3-C4-N5 116°; C3-C4-O6-C7 171°; C4-O6-C7-C8 -82°; O6-C7-C8-C9 101° | 0.000
2: C1-C2-C3-C4 179°; C2-C3-C4-N5 105°; C3-C4-O6-C7 173°; C4-O6-C7-C8 -84°; O6-C7-C8-C9 -77° | 0.035
3: C1-C2-C3-C4 60°; C2-C3-C4-N5 -117°; C3-C4-O6-C7 -179°; C4-O6-C7-C8 -178°; O6-C7-C8-C9 102° | 0.043
4: C1-C2-C3-C4 179°; C2-C3-C4-N5 109°; C3-C4-O6-C7 -178°; C4-O6-C7-C8 83°; O6-C7-C8-C9 73° | 0.046
5: C1-C2-C3-C4 180°; C2-C3-C4-N5 111°; C3-C4-O6-C7 179°; C4-O6-C7-C8 -179°; O6-C7-C8-C9 88° | 0.056

CC(=O)N[C@@H](O)/C=C/C(=O)c1ccc(Cl)cc1

1: C1-C2-N4-C5 -175°; C2-N4-C5-O6 61°; N4-C5-O6-H23 -64°; N4-C5-C7-C8 -123°; C7-C8-C9-O10 -9°; hydrogen bond O6-H···O3 2.19 Å | 0.000
2: C1-C2-N4-C5 -177°; C2-N4-C5-O6 62°; N4-C5-O6-H23 -65°; N4-C5-C7-C8 -127°; C7-C8-C9-O10 5°; hydrogen bond O6-H···O3 2.20 Å | 0.003
3: C1-C2-N4-C5 170°; C2-N4-C5-O6 -62°; N4-C5-O6-H23 68°; N4-C5-C7-C8 -151°; C7-C8-C9-O10 148° | 0.091
4: C1-C2-N4-C5 178°; C2-N4-C5-O6 -52°; N4-C5-O6-H23 56°; N4-C5-C7-C8 -133°; C7-C8-C9-O10 14°; hydrogen bond O6-H···O3 2.01 Å | 0.097
5: C1-C2-N4-C5 -178°; C2-N4-C5-O6 59°; N4-C5-O6-H23 -61°; N4-C5-C7-C8 105°; C7-C8-C9-O10 148°; hydrogen bond O6-H···O3 2.10 Å | 0.098